Computed geometry and vibrations of CC(C)CNC(=O)[C@H](N)S, C6H14N2OS (gas phase, Å, at the energy minimum)

24
CC(C)CNC(=O)[C@H](N)S C6H14N2OS
C -0.77 -1.55 0.44
H 0.86 1.73 -2.44
C -0.17 1.45 -0.62
N 2.17 2.19 -0.92
H 1.02 -2.60 1.06
H -1.27 -1.31 -0.50
N 0.38 0.65 0.31
C -0.43 -0.23 1.12
H -1.99 -3.29 0.85
C 0.83 2.23 -1.47
H -1.06 3.62 -1.64
H 1.39 0.61 0.32
H 0.11 -0.42 2.05
O -1.38 1.55 -0.80
C -1.72 -2.35 1.32
H 0.24 -3.29 -0.37
C 0.49 -2.36 0.13
H -1.35 0.30 1.36
S 0.24 3.94 -1.72
H -1.25 -2.58 2.28
H 2.86 2.41 -1.62
H 1.17 -1.80 -0.51
H -2.63 -1.79 1.52
H 2.26 2.88 -0.18

Vibrational wavenumbers, cm⁻¹: 32, 50, 61, 71, 197, 225, 230, 248, 264, 284, 307, 314, 360, 379, 416, 494, 530, 556, 634, 743, 798, 828, 841, 873, 927, 934, 959, 969, 990, 1091, 1141, 1164, 1183, 1196, 1206, 1240, 1267, 1309, 1343, 1382, 1401, 1410, 1414, 1426, 1478, 1496, 1502, 1511, 1519, 1563, 1666, 1734, 2689, 3024, 3028, 3039, 3052, 3078, 3097, 3102, 3111, 3113, 3116, 3502, 3595, 3615
Zero-point energy: 540 kJ/mol
Entropy at 298.15 K (vibrations below 60 cm^-1 counted as 60): 461.5 J/(mol K)
Rotational constants (GHz): 2.600, 0.497, 0.447